# Geometry (computed, gas phase, Å, at the energy minimum)

## c1ccc([C@@H]2CCC[C@@H]2c2ccccc2)cc1, C17H18

Rotational constants (GHz): 0.633, 0.456, 0.315

35
C17H18
H 2.509 -2.172 -3.471
C 2.016 -0.845 -1.859
H -3.436 -0.983 -1.674
C 1.249 2.120 1.963
H 0.715 2.163 2.912
H 2.539 0.336 1.847
H -3.360 -0.013 2.495
H 1.219 -4.069 -2.535
H 2.584 -0.020 -2.271
C 1.380 0.673 0.028
H 2.176 2.676 2.100
C 1.339 -0.668 -0.652
H 2.226 1.226 -0.394
C -2.923 0.048 1.508
C -3.534 -0.592 0.436
C 0.424 2.733 0.804
C 1.975 -2.058 -2.538
C -1.795 0.227 -1.015
H -1.351 0.286 -2.001
H 0.007 -3.783 -0.394
C 0.617 -1.746 -0.135
H 0.824 -0.010 1.999
H 0.133 1.954 -1.213
H 1.011 3.498 0.296
H -0.494 3.209 1.145
H 0.068 -1.637 0.790
H -4.445 -1.153 0.584
C -1.165 0.870 0.053
C 0.575 -2.962 -0.809
C 0.139 1.589 -0.184
C -2.967 -0.495 -0.831
C 1.546 0.671 1.548
C -1.752 0.776 1.316
H -1.300 1.275 2.162
C 1.253 -3.123 -2.013

## CC(=O)N[C@H]1CNc2nnoc21, C6H8N4O2

Rotational constants (GHz): 1.686, 0.756, 0.680

20
C6H8N4O2
C -0.682 1.155 -0.796
H -1.392 2.926 -1.718
C 0.468 -0.938 1.876
O -0.367 1.605 0.293
H 2.101 0.740 -0.169
H -0.541 -0.376 -2.134
N -0.187 -0.025 -1.263
N 1.552 -0.065 1.724
O -1.048 -2.265 1.011
C 0.646 -0.907 -0.462
H -2.646 1.763 -1.307
C 1.855 -0.220 0.274
H 1.022 -1.672 -1.137
H -1.628 1.484 -2.730
H 2.710 -0.888 0.186
N -0.264 -1.419 2.924
C -1.642 1.869 -1.713
C -0.032 -1.466 0.746
N -1.161 -2.184 2.504
H 1.236 0.884 1.891